Isomers, calculated (isolated molecules, 298.15 K):

C12H13NO4 (±0.3 kcal/mol)

isomer,ΔH relative to the lowest isomer listed (kcal/mol)
COC(=O)/C=N\C(=O)Cc1ccc(OC)cc1,0.0
COC(=O)/C=N/C(=O)Cc1ccc(OC)cc1,0.6

C7H7N3OS (±0.5 kcal/mol)

isomer,ΔH relative to the lowest isomer listed (kcal/mol)
C[S@](=O)c1nccc(CC#N)n1,0.0
c1nnnc2c1O[C@H]1SCC[C@@H]21,17.0

C17H21NO (±0.8 kcal/mol)

isomer,ΔH relative to the lowest isomer listed (kcal/mol)
O[C@H]1CCC[C@H]1CCCc1cc2ccccc2cn1,0.0
CCc1cccc(O[C@H](C)CCc2ccccn2)c1,9.9
CN(c1ccc2ccccc2c1)[C@H]1CCCOCC1,22.1

C14H21N3O2S2 (±0.3 kcal/mol)

isomer,ΔH relative to the lowest isomer listed (kcal/mol)
O=S(=O)(N[C@]12C[C@@H]3CCNC[C@H]3[C@H]1CCN2)c1cccs1,0.0
O=S(=O)(N[C@]12C[C@H]3CCNC[C@H]3[C@@H]1CCN2)c1cccs1,12.8
O=S(=O)(N[C@]12C[C@@H]3CCNC[C@H]3[C@@H]1CCN2)c1cccs1,14.5
O=S(=O)(N[C@]12C[C@H]3CCNC[C@@H]3[C@@H]1CCN2)c1cccs1,20.7

C4H11NO2S (±0.4 kcal/mol)

isomer,ΔH relative to the lowest isomer listed (kcal/mol)
CSC[C@H](O)[C@H](N)O,0.0
CCCS(=O)(=O)NC,5.1
CSCOCOCN,19.3

C8H16N2O (±0.5 kcal/mol)

isomer,ΔH relative to the lowest isomer listed (kcal/mol)
CC(=O)N[C@H]1CCC[C@@H]1CN,0.0
CN(C)[C@H]1CCC[C@@H]1C(N)=O,8.0
CC[C@H]1CCN(NC(C)=O)C1,26.9
CN(C)[C@H]1CC[C@H](CN)C1=O,27.9
CN(CC1CCC1)C(=O)CN,30.9
CN(C)CNC(=O)CC1CC1,34.0
C=CCC/C(=N\CCN)OC,43.7
C=CN1CNC[C@H](OCC)C1,45.6
CC(=O)[C@H]1CCN(N(C)C)C1,50.1
ON[C@H]1CCC[C@H]2NCC[C@@H]21,50.2
ON[C@H]1CC[C@@H]2CCNC[C@@H]21,51.6
CC(C)(C)N1C[C@H]2ONC[C@H]21,73.6

C7H8OS (±0.4 kcal/mol)

isomer,ΔH relative to the lowest isomer listed (kcal/mol)
C=Cc1ccc(OC)s1,0.0
CC#C/C=C\[C@H](S)C=O,25.8

C3H6N2O4 (±0.4 kcal/mol)

isomer,ΔH relative to the lowest isomer listed (kcal/mol)
CON(C(N)=O)C(=O)O,0.0
COC(=O)NC(=O)NO,2.7
O=C(C[N+](=O)[O-])NCO,47.9
COC(=O)CN[N+](=O)[O-],63.7
CC(=O)ONC[N+](=O)[O-],80.8
O=N[C@H](CO)C[N+](=O)[O-],112.4
C[C@H](C[N+](=O)[O-])[N+](=O)[O-],113.4
O=[N+]([O-])CCC[N+](=O)[O-],114.7